# Proton affinities (calculated, isolated molecules, 298.15 K, ±0.02 eV)

## CNc1nonc1C(C)=O

ion formed: atom, proton affinity (eV)
CNc1[nH+]onc1C(C)=O: N, 8.859
C[NH2+]c1nonc1C(C)=O: N, 8.683
CNc1no[nH+]c1C(C)=O: N, 8.284

## CNc1nsc(S)n1

CNc1nc(S)s[nH+]1: N, 9.423
CNc1nsc(S)[nH+]1: N, 9.244
C[NH2+]c1nsc(S)n1: N, 9.001
CNc1nsc([SH2+])n1: S, 7.663

## CNc1occ(CC(=O)n2cncn2)c1N(C)C

CNc1occ(CC(=O)n2cncn2)c1[NH+](C)C: N, 10.206
CNc1occ(CC(=O)n2c[nH+]cn2)c1N(C)C: N, 9.513
C[NH2+]c1occ(CC(=O)n2cncn2)c1N(C)C: N, 9.509